## Bond dissociation enthalpies, computed (gas phase, 298.15 K, ±2 kJ/mol)

### O=[N+]([O-])c1ccc(C(F)(F)F)nc1

{"bond": "C-F", "radicals_formed": "O=[N+]([O-])c1ccc([C](F)F)nc1 + [F] (fluorine atom)", "bond_dissociation_enthalpy_kj_per_mol": 487}
{"bond": "C-H", "radicals_formed": "O=[N+]([O-])c1[c]cc(C(F)(F)F)nc1 + [H] (hydrogen atom)", "bond_dissociation_enthalpy_kj_per_mol": 485}
{"bond": "C-H", "radicals_formed": "O=[N+]([O-])c1c[c]c(C(F)(F)F)nc1 + [H] (hydrogen atom)", "bond_dissociation_enthalpy_kj_per_mol": 482}
{"bond": "C-H", "radicals_formed": "O=[N+]([O-])c1[c]nc(C(F)(F)F)cc1 + [H] (hydrogen atom)", "bond_dissociation_enthalpy_kj_per_mol": 462}
{"bond": "C-C", "radicals_formed": "O=[N+]([O-])c1cc[c]nc1 + F[C](F)F", "bond_dissociation_enthalpy_kj_per_mol": 433}
{"bond": "C-N", "radicals_formed": "O=[N+][O-] + FC(F)(F)c1cc[c]cn1", "bond_dissociation_enthalpy_kj_per_mol": 295}

### CN(C)CCCCCS

{"bond": "C-H", "radicals_formed": "CN(C)C[CH]CCCS + [H] (hydrogen atom)", "bond_dissociation_enthalpy_kj_per_mol": 412}
{"bond": "C-H", "radicals_formed": "CN(C)CCC[CH]CS + [H] (hydrogen atom)", "bond_dissociation_enthalpy_kj_per_mol": 409}
{"bond": "C-H", "radicals_formed": "CN(C)CC[CH]CCS + [H] (hydrogen atom)", "bond_dissociation_enthalpy_kj_per_mol": 405}
{"bond": "C-H", "radicals_formed": "CN(C)CCCC[CH]S + [H] (hydrogen atom)", "bond_dissociation_enthalpy_kj_per_mol": 388}
{"bond": "C-H", "radicals_formed": "[CH2]N(C)CCCCCS + [H] (hydrogen atom)", "bond_dissociation_enthalpy_kj_per_mol": 387}
{"bond": "C-H", "radicals_formed": "CN(C)[CH]CCCCS + [H] (hydrogen atom)", "bond_dissociation_enthalpy_kj_per_mol": 385}
{"bond": "C-C", "radicals_formed": "[CH2]CN(C)C + [CH2]CCS", "bond_dissociation_enthalpy_kj_per_mol": 371}
{"bond": "C-C", "radicals_formed": "[CH2]CCN(C)C + [CH2]CS", "bond_dissociation_enthalpy_kj_per_mol": 369}
{"bond": "S-H", "radicals_formed": "CN(C)CCCCC[S] + [H] (hydrogen atom)", "bond_dissociation_enthalpy_kj_per_mol": 364}
{"bond": "C-C", "radicals_formed": "[CH2]CCCN(C)C + [CH2]S", "bond_dissociation_enthalpy_kj_per_mol": 348}
{"bond": "C-C", "radicals_formed": "[CH2]N(C)C + [CH2]CCCS", "bond_dissociation_enthalpy_kj_per_mol": 338}
{"bond": "C-N", "radicals_formed": "C[N]C + [CH2]CCCCS", "bond_dissociation_enthalpy_kj_per_mol": 332}
{"bond": "C-N", "radicals_formed": "[CH3] (methyl radical) + C[N]CCCCCS", "bond_dissociation_enthalpy_kj_per_mol": 326}
{"bond": "C-S", "radicals_formed": "[CH2]CCCCN(C)C + [SH] (sulfanyl radical)", "bond_dissociation_enthalpy_kj_per_mol": 314}

### CC(CCCl)S(C)(=O)=O

{"bond": "C-H", "radicals_formed": "[CH2]S(=O)(=O)C(C)CCCl + [H] (hydrogen atom)", "bond_dissociation_enthalpy_kj_per_mol": 436}
{"bond": "C-H", "radicals_formed": "[CH2]C(CCCl)S(C)(=O)=O + [H] (hydrogen atom)", "bond_dissociation_enthalpy_kj_per_mol": 421}
{"bond": "C-H", "radicals_formed": "CC([CH]CCl)S(C)(=O)=O + [H] (hydrogen atom)", "bond_dissociation_enthalpy_kj_per_mol": 408}
{"bond": "C-H", "radicals_formed": "CC(C[CH]Cl)S(C)(=O)=O + [H] (hydrogen atom)", "bond_dissociation_enthalpy_kj_per_mol": 408}
{"bond": "C-H", "radicals_formed": "C[C](CCCl)S(C)(=O)=O + [H] (hydrogen atom)", "bond_dissociation_enthalpy_kj_per_mol": 401}
{"bond": "C-C", "radicals_formed": "[CH3] (methyl radical) + CS(=O)(=O)[CH]CCCl", "bond_dissociation_enthalpy_kj_per_mol": 379}
{"bond": "C-C", "radicals_formed": "C[CH]S(C)(=O)=O + [CH2]CCl", "bond_dissociation_enthalpy_kj_per_mol": 373}
{"bond": "C-C", "radicals_formed": "[CH2]C(C)S(C)(=O)=O + [CH2]Cl", "bond_dissociation_enthalpy_kj_per_mol": 366}
{"bond": "C-Cl", "radicals_formed": "[CH2]CC(C)S(C)(=O)=O + [Cl] (chlorine atom)", "bond_dissociation_enthalpy_kj_per_mol": 356}
{"bond": "C-S", "radicals_formed": "C[CH]CCCl + C[S](=O)=O", "bond_dissociation_enthalpy_kj_per_mol": 298}
{"bond": "C-S", "radicals_formed": "CC(CCCl)[S](=O)=O + [CH3] (methyl radical)", "bond_dissociation_enthalpy_kj_per_mol": 296}

### N#Cc1ccc(C2C=CC=CC2=O)cc1

{"bond": "C-C", "radicals_formed": "[C]#N + O=C1C=CC=CC1c1cc[c]cc1", "bond_dissociation_enthalpy_kj_per_mol": 561}
{"bond": "C-H", "radicals_formed": "N#Cc1[c]cc(C2C=CC=CC2=O)cc1 + [H] (hydrogen atom)", "bond_dissociation_enthalpy_kj_per_mol": 479}
{"bond": "C-H", "radicals_formed": "N#Cc1ccc(C2C=CC=[C]C2=O)cc1 + [H] (hydrogen atom)", "bond_dissociation_enthalpy_kj_per_mol": 476}
{"bond": "C-H", "radicals_formed": "N#Cc1c[c]c(C2C=CC=CC2=O)cc1 + [H] (hydrogen atom)", "bond_dissociation_enthalpy_kj_per_mol": 474}
{"bond": "C-H", "radicals_formed": "N#Cc1ccc(C2C=[C]C=CC2=O)cc1 + [H] (hydrogen atom)", "bond_dissociation_enthalpy_kj_per_mol": 471}
{"bond": "C-H", "radicals_formed": "N#Cc1ccc(C2[C]=CC=CC2=O)cc1 + [H] (hydrogen atom)", "bond_dissociation_enthalpy_kj_per_mol": 462}
{"bond": "C-H", "radicals_formed": "N#Cc1ccc(C2C=C[C]=CC2=O)cc1 + [H] (hydrogen atom)", "bond_dissociation_enthalpy_kj_per_mol": 462}
{"bond": "C-C", "radicals_formed": "N#Cc1cc[c]cc1 + O=C1[CH]C=CC=C1", "bond_dissociation_enthalpy_kj_per_mol": 298}
{"bond": "C-H", "radicals_formed": "N#Cc1ccc([C]2C=CC=CC2=O)cc1 + [H] (hydrogen atom)", "bond_dissociation_enthalpy_kj_per_mol": 271}

### Cc1cc(Cl)n[nH]1

{"bond": "C-H", "radicals_formed": "Cc1[c]c(Cl)n[nH]1 + [H] (hydrogen atom)", "bond_dissociation_enthalpy_kj_per_mol": 510}
{"bond": "C-C", "radicals_formed": "[CH3] (methyl radical) + Clc1c[c][nH]n1", "bond_dissociation_enthalpy_kj_per_mol": 467}
{"bond": "N-H", "radicals_formed": "CC1=CC(Cl)=N[N]1 + [H] (hydrogen atom)", "bond_dissociation_enthalpy_kj_per_mol": 428}
{"bond": "C-Cl", "radicals_formed": "Cc1c[c]n[nH]1 + [Cl] (chlorine atom)", "bond_dissociation_enthalpy_kj_per_mol": 417}
{"bond": "C-H", "radicals_formed": "[CH2]c1cc(Cl)n[nH]1 + [H] (hydrogen atom)", "bond_dissociation_enthalpy_kj_per_mol": 377}

### CC(=O)Oc1ccc(C2CO2)cc1

{"bond": "C-H", "radicals_formed": "CC(=O)Oc1[c]cc(C2CO2)cc1 + [H] (hydrogen atom)", "bond_dissociation_enthalpy_kj_per_mol": 476}
{"bond": "C-H", "radicals_formed": "CC(=O)Oc1c[c]c(C2CO2)cc1 + [H] (hydrogen atom)", "bond_dissociation_enthalpy_kj_per_mol": 473}
{"bond": "C-C", "radicals_formed": "CC(=O)Oc1cc[c]cc1 + [CH]1CO1", "bond_dissociation_enthalpy_kj_per_mol": 462}
{"bond": "C-H", "radicals_formed": "CC(=O)Oc1ccc(C2[CH]O2)cc1 + [H] (hydrogen atom)", "bond_dissociation_enthalpy_kj_per_mol": 435}
{"bond": "C-O", "radicals_formed": "CC([O])=O + [c]1ccc(C2CO2)cc1", "bond_dissociation_enthalpy_kj_per_mol": 419}
{"bond": "C-H", "radicals_formed": "[CH2]C(=O)Oc1ccc(C2CO2)cc1 + [H] (hydrogen atom)", "bond_dissociation_enthalpy_kj_per_mol": 413}
{"bond": "C-H", "radicals_formed": "CC(=O)Oc1ccc([C]2CO2)cc1 + [H] (hydrogen atom)", "bond_dissociation_enthalpy_kj_per_mol": 408}
{"bond": "C-C", "radicals_formed": "[CH3] (methyl radical) + O=[C]Oc1ccc(C2CO2)cc1", "bond_dissociation_enthalpy_kj_per_mol": 397}
{"bond": "C-O", "radicals_formed": "C[C]=O (acetyl radical) + [O]c1ccc(C2CO2)cc1", "bond_dissociation_enthalpy_kj_per_mol": 315}